## Conformers of C=C[C@@H]1C[C@@H](SC)OC1=O (calculated, isolated molecules, atoms numbered as in the SMILES, hydrogens last, machine-learned potential, ±0.4 kJ/mol)

conformer,shape,energy above the lowest (kJ/mol)
1,C1-C2-C3-C4 -17°; C4-C5-S6-C7 175°,0.0
2,C1-C2-C3-C4 -120°; C4-C5-S6-C7 175°,1.8
3,C1-C2-C3-C4 115°; C4-C5-S6-C7 174°,5.1
4,C1-C2-C3-C4 -5°; C4-C5-S6-C7 -175°,6.4
5,C1-C2-C3-C4 -130°; C4-C5-S6-C7 -175°,8.5